Isomers (computed, gas phase, 298.15 K)

C5H4F3N3O2 (±2 kJ/mol):

isomer	enthalpy above the lowest of these (kJ/mol)
Nc1nc(=O)[nH]cc1OC(F)(F)F	0.0
O=C(COC(F)(F)F)c1nc[nH]n1	108.4
CC(=O)Nc1nnc(C(F)(F)F)o1	111.8
O=C(NCC(F)(F)F)c1ncon1	126.6
O/N=C\Cc1noc(C(F)(F)F)n1	338.7
C=C(N(O)c1nnco1)C(F)(F)F	377.9

C14H13N5O2S (±4 kJ/mol):

isomer	enthalpy above the lowest of these (kJ/mol)
CC(=O)Nc1ncccc1[C@H](O)c1cc2snnc2cc1N	0.0
CNc1c(OC)ncc2c(NC(=O)c3cnsc3)nccc12	27.7
N#Cc1c(Sc2ncncn2)ccc(CCO)c1C(=O)CN	89.2
Cc1c(S(N)(=O)=O)ccc2c(/C=N/c3cnn[nH]3)cccc12	137.2

C13H23FN6O3 (±1.4 kJ/mol):

isomer	enthalpy above the lowest of these (kJ/mol)
NN[C@H]1CNC[C@H]2[C@H]([N+](=O)[O-])N[C@@H]3C[C@H](C(N)=O)C[C@@H]3[C@]2(F)C1	0.0
NN[C@H]1CNC[C@H]2[C@H]([N+](=O)[O-])N[C@H]3C[C@H](C(N)=O)C[C@H]3[C@]2(F)C1	5.0
NN[C@H]1CNC[C@H]2[C@@H]([N+](=O)[O-])N[C@H]3C[C@@H](C(N)=O)C[C@H]3[C@@]2(F)C1	16.0
NN[C@H]1CNC[C@@H]2[C@H]([N+](=O)[O-])N[C@H]3C[C@@H](C(N)=O)C[C@H]3[C@]2(F)C1	23.5

C6H14F2NP (±1.9 kJ/mol):

isomer	enthalpy above the lowest of these (kJ/mol)
CP(C)C[C@H](CN)C(F)F	0.0
CP(C)[C@H](CN)CC(F)F	9.7

C9H15N (±1.9 kJ/mol):

isomer	enthalpy above the lowest of these (kJ/mol)
C#C[C@H]1CCCC[C@H]1CN	0.0
C=C(C)[C@H]1C[N@]1C1CCC1	94.2
C#CC[C@H]1C[N@]1C(C)(C)C	123.0
C#CC[N@]1C[C@H]1C(C)(C)C	130.1
C1CC([C@H]2C[N@]2C2CC2)C1	138.3

C10H18O (±0.9 kJ/mol):

isomer	enthalpy above the lowest of these (kJ/mol)
CC(C)(C)/C=C(\CO)C1CC1	0.0
CC(C)(C)/C=C(/CO)C1CC1	1.1